# Conformers (calculated, gas phase, atoms numbered as in the SMILES, hydrogens last, ±0.4 kJ/mol)

## COC(=O)n1cncc1N[C@@H](C(=O)O)c1nocc1F

{"conformer": "1", "shape": "C1-O2-C3-O4 0°; O2-C3-N5-C6 3°; C8-C9-N10-C11 99°; C9-N10-C11-C12 155°; N10-C11-C12-O13 135°; hydrogen bond O14-H···O4 1.90 Å", "relative_energy_kj_per_mol": 0.0}
{"conformer": "2", "shape": "C1-O2-C3-O4 1°; O2-C3-N5-C6 4°; C8-C9-N10-C11 27°; C9-N10-C11-C12 64°; N10-C11-C12-O13 16°; hydrogen bond N10-H···O4 2.05 Å", "relative_energy_kj_per_mol": 0.6}
{"conformer": "3", "shape": "C1-O2-C3-O4 1°; O2-C3-N5-C6 10°; C8-C9-N10-C11 17°; C9-N10-C11-C12 159°; N10-C11-C12-O13 147°; hydrogen bond N10-H···O4 2.06 Å", "relative_energy_kj_per_mol": 1.0}
{"conformer": "4", "shape": "C1-O2-C3-O4 -1°; O2-C3-N5-C6 -10°; C8-C9-N10-C11 -15°; C9-N10-C11-C12 164°; N10-C11-C12-O13 154°; hydrogen bond N10-H···O4 2.10 Å", "relative_energy_kj_per_mol": 2.7}
{"conformer": "5", "shape": "C1-O2-C3-O4 0°; O2-C3-N5-C6 2°; C8-C9-N10-C11 103°; C9-N10-C11-C12 159°; N10-C11-C12-O13 128°; hydrogen bond O14-H···O4 1.93 Å", "relative_energy_kj_per_mol": 3.5}

## Cc1ccc(/C=C/C(=O)CCO)cc1

{"conformer": "1", "shape": "C4-C5-C6-C7 -7°; C6-C7-C8-O9 180°; C7-C8-C10-C11 176°; C8-C10-C11-O12 64°; C10-C11-O12-H26 -66°; hydrogen bond O12-H···O9 2.13 Å", "relative_energy_kj_per_mol": 0.0}
{"conformer": "2", "shape": "C4-C5-C6-C7 174°; C6-C7-C8-O9 -1°; C7-C8-C10-C11 -175°; C8-C10-C11-O12 -63°; C10-C11-O12-H26 65°; hydrogen bond O12-H···O9 2.13 Å", "relative_energy_kj_per_mol": 0.6}
{"conformer": "3", "shape": "C4-C5-C6-C7 -2°; C6-C7-C8-O9 179°; C7-C8-C10-C11 178°; C8-C10-C11-O12 -179°; C10-C11-O12-H26 179°", "relative_energy_kj_per_mol": 11.0}

## C#Cc1cc[nH]c1C(C)(C)CCNc1cccc2c1NCC2

{"conformer": "1", "shape": "N6-C7-C8-C9 -2°; C7-C8-C11-C12 72°; C8-C11-C12-N13 -71°; C11-C12-N13-C14 94°; C12-N13-C14-C15 31°", "relative_energy_kj_per_mol": 0.0}
{"conformer": "2", "shape": "N6-C7-C8-C9 -1°; C7-C8-C11-C12 -74°; C8-C11-C12-N13 65°; C11-C12-N13-C14 -170°; C12-N13-C14-C15 -17°", "relative_energy_kj_per_mol": 1.7}
{"conformer": "3", "shape": "N6-C7-C8-C9 123°; C7-C8-C11-C12 60°; C8-C11-C12-N13 -117°; C11-C12-N13-C14 -180°; C12-N13-C14-C15 -13°", "relative_energy_kj_per_mol": 2.8}
{"conformer": "4", "shape": "N6-C7-C8-C9 50°; C7-C8-C11-C12 40°; C8-C11-C12-N13 61°; C11-C12-N13-C14 175°; C12-N13-C14-C15 16°", "relative_energy_kj_per_mol": 5.0}
{"conformer": "5", "shape": "N6-C7-C8-C9 -119°; C7-C8-C11-C12 -52°; C8-C11-C12-N13 -175°; C11-C12-N13-C14 69°; C12-N13-C14-C15 15°", "relative_energy_kj_per_mol": 7.1}

## C/N=C(/CC(C)=O)c1ccc([N+](=O)[O-])cc1

{"conformer": "1", "shape": "N2-C3-C4-C5 109°; C3-C4-C5-C6 172°; N2-C3-C8-C9 106°; C10-C11-N12-O13 -179°", "relative_energy_kj_per_mol": 0.0}
{"conformer": "2", "shape": "N2-C3-C4-C5 -107°; C3-C4-C5-C6 -177°; N2-C3-C8-C9 -107°; C10-C11-N12-O13 179°", "relative_energy_kj_per_mol": 0.1}
{"conformer": "3", "shape": "N2-C3-C4-C5 77°; C3-C4-C5-C6 -88°; N2-C3-C8-C9 52°; C10-C11-N12-O13 0°", "relative_energy_kj_per_mol": 0.4}

## C/N=C(\CC(C)=O)c1ccc([N+](=O)[O-])cc1

{"conformer": "1", "shape": "N2-C3-C4-C5 106°; C3-C4-C5-C6 -63°; N2-C3-C8-C9 2°; C10-C11-N12-O13 -2°", "relative_energy_kj_per_mol": 0.0}
{"conformer": "2", "shape": "N2-C3-C4-C5 107°; C3-C4-C5-C6 -59°; N2-C3-C8-C9 180°; C10-C11-N12-O13 178°", "relative_energy_kj_per_mol": 0.0}
{"conformer": "3", "shape": "N2-C3-C4-C5 89°; C3-C4-C5-C6 163°; N2-C3-C8-C9 17°; C10-C11-N12-O13 -179°", "relative_energy_kj_per_mol": 2.3}
{"conformer": "4", "shape": "N2-C3-C4-C5 -87°; C3-C4-C5-C6 179°; N2-C3-C8-C9 -20°; C10-C11-N12-O13 -1°", "relative_energy_kj_per_mol": 2.4}
{"conformer": "5", "shape": "N2-C3-C4-C5 -87°; C3-C4-C5-C6 168°; N2-C3-C8-C9 155°; C10-C11-N12-O13 179°", "relative_energy_kj_per_mol": 2.5}

## CC(=O)Oc1cc2cccc(C(=O)O)c2[nH]1

{"conformer": "1", "shape": "C1-C2-O4-C5 180°; C2-O4-C5-C6 0°; C10-C11-C12-O13 180°; C11-C12-O14-H24 180°; hydrogen bond N16-H···O13 2.19 Å", "relative_energy_kj_per_mol": 0.0}
{"conformer": "2", "shape": "C1-C2-O4-C5 -180°; C2-O4-C5-C6 179°; C10-C11-C12-O13 180°; C11-C12-O14-H24 -180°; hydrogen bond N16-H···O3 2.09 Å; hydrogen bond N16-H···O13 2.21 Å", "relative_energy_kj_per_mol": 1.4}
{"conformer": "3", "shape": "C1-C2-O4-C5 -180°; C2-O4-C5-C6 -180°; C10-C11-C12-O13 -1°; C11-C12-O14-H24 -180°; hydrogen bond N16-H···O3 2.06 Å", "relative_energy_kj_per_mol": 6.7}
{"conformer": "4", "shape": "C1-C2-O4-C5 -180°; C2-O4-C5-C6 -1°; C10-C11-C12-O13 -1°; C11-C12-O14-H24 180°", "relative_energy_kj_per_mol": 8.9}
{"conformer": "5", "shape": "C1-C2-O4-C5 -1°; C2-O4-C5-C6 91°; C10-C11-C12-O13 180°; C11-C12-O14-H24 180°; hydrogen bond N16-H···O13 2.17 Å", "relative_energy_kj_per_mol": 17.0}